Conformers, computed (gas phase, atoms numbered as in the SMILES, hydrogens last, machine-learned potential, ±0.4 kJ/mol)

CC[C@@]12CC[C@@H](CCO)N(C#N)[C@H]1CCS2

conformer: shape | energy above the lowest (kJ/mol)
- 1: C1-C2-C3-C4 56°; C5-C6-C7-C8 -174°; C6-C7-C8-O9 61°; C7-C8-O9-H31 -176° | 0.00
- 2: C1-C2-C3-C4 53°; C5-C6-C7-C8 -60°; C6-C7-C8-O9 -55°; C7-C8-O9-H31 -67° | 5.35
- 3: C1-C2-C3-C4 53°; C5-C6-C7-C8 -57°; C6-C7-C8-O9 -54°; C7-C8-O9-H31 -174° | 5.46
- 4: C1-C2-C3-C4 56°; C5-C6-C7-C8 -175°; C6-C7-C8-O9 170°; C7-C8-O9-H31 165° | 6.20
- 5: C1-C2-C3-C4 52°; C5-C6-C7-C8 69°; C6-C7-C8-O9 -173°; C7-C8-O9-H31 -168° | 9.34

CC[C@@]12CC[C@H](CCO)N(C#N)[C@H]1CCS2

- 1: C1-C2-C3-C4 52°; C5-C6-C7-C8 63°; C6-C7-C8-O9 53°; C7-C8-O9-H31 173° | 0.00
- 2: C1-C2-C3-C4 52°; C5-C6-C7-C8 178°; C6-C7-C8-O9 -173°; C7-C8-O9-H31 -71° | 5.16
- 3: C1-C2-C3-C4 174°; C5-C6-C7-C8 177°; C6-C7-C8-O9 -61°; C7-C8-O9-H31 169° | 6.08
- 4: C1-C2-C3-C4 55°; C5-C6-C7-C8 -69°; C6-C7-C8-O9 -69°; C7-C8-O9-H31 -48° | 8.16

C#CC[C@@H]1C=CCC[C@@H]1COC

- 1: C2-C3-C4-C5 -56°; C8-C9-C10-O11 -177°; C9-C10-O11-C12 -180° | 0.00
- 2: C2-C3-C4-C5 64°; C8-C9-C10-O11 179°; C9-C10-O11-C12 180° | 1.07
- 3: C2-C3-C4-C5 -58°; C8-C9-C10-O11 69°; C9-C10-O11-C12 -179° | 2.83
- 4: C2-C3-C4-C5 -55°; C8-C9-C10-O11 -172°; C9-C10-O11-C12 -70° | 3.91
- 5: C2-C3-C4-C5 -155°; C8-C9-C10-O11 64°; C9-C10-O11-C12 -179° | 4.23

C#CC[C@@H]1C=CCC[C@H]1COC

- 1: C2-C3-C4-C5 67°; C8-C9-C10-O11 67°; C9-C10-O11-C12 -178° | 0.00
- 2: C2-C3-C4-C5 -171°; C8-C9-C10-O11 -55°; C9-C10-O11-C12 -180° | 0.74
- 3: C2-C3-C4-C5 -65°; C8-C9-C10-O11 -65°; C9-C10-O11-C12 179° | 2.01
- 4: C2-C3-C4-C5 -63°; C8-C9-C10-O11 -171°; C9-C10-O11-C12 178° | 2.60
- 5: C2-C3-C4-C5 -172°; C8-C9-C10-O11 -171°; C9-C10-O11-C12 -178° | 3.07

C#CC/C(C)=C/C

conformer: shape; energy above the lowest (kJ/mol)
- 1: C2-C3-C4-C5 -179°; 0.00
- 2: C2-C3-C4-C5 61°; 0.17

CN(C)c1snc2ccccc12

- 1: C1-N2-C4-S5 9°; 0.00
- 2: C1-N2-C4-S5 115°; 15.84